Deprotonation enthalpies of CS(=O)(=O)CC(S)Cl, calculated (gas phase, 298.15 K, machine-learned potential, ±1.9 kJ/mol):

ion formed	atom	deprotonation enthalpy (kJ/mol)
CS(=O)(=O)CC([S-])Cl	S	1363
[CH2-]S(=O)(=O)CC(S)Cl	C	1480